Computed bond lengths and angles of C#CC[C@H](C#C)CO (gas phase, atoms numbered as in the SMILES, hydrogens last):

bond	length (Å)
C1#C2	1.205
C2-C3	1.460
C3-C4	1.539
C4-C5	1.464
C5#C6	1.206
C4-C7	1.532
C7-O8	1.412

angle	value (degrees)
C1-C2-C3	178.3
C2-C3-C4	111.6
C3-C4-C5	110.2
C3-C4-C7	111.5
C5-C4-C7	109.5
C4-C5-C6	176.7
C4-C7-O8	112.1